# Geometry (calculated, gas phase, Å, at the energy minimum)

42
C14H26N2
H 1.9010 -1.2801 -0.6260
H -1.7419 1.1535 1.4541
H -0.3717 1.6319 -3.5680
H -0.2362 2.3129 -0.9235
C -1.5147 0.6581 -1.3087
H 2.3472 -4.0611 1.8206
H -2.0266 3.6896 0.2528
H -2.3125 0.1071 -0.7978
H 3.6625 -3.0623 2.4613
H -2.7299 2.9142 -2.6292
H -1.9075 0.9564 -2.2814
H 1.2874 -2.9367 -0.8952
C 1.8622 -1.9738 1.9920
C -2.4228 3.6144 -1.8534
C 2.8515 -3.0985 1.7349
H 0.9725 0.7189 -4.4493
H -1.4888 4.0768 -2.1745
C 0.2685 0.4375 1.1704
H 0.8181 -3.0367 3.5385
H 0.5457 -1.2948 3.5799
C 0.3599 -0.1553 -2.6523
H 0.6125 0.4910 2.2053
C 1.0901 -1.9859 -0.4026
C -0.2863 -1.3358 -0.6055
H 1.0826 -0.9556 -2.7483
H 1.1301 0.6690 0.5395
H -3.1875 2.4623 -0.1961
H -1.0523 -2.0979 -0.7796
C -0.2212 -0.9805 0.9021
C 0.3049 0.7917 -3.6067
H 3.2889 -3.0267 0.7395
C -2.2471 2.9317 -0.5024
N -0.4021 -0.2376 -1.5179
H -1.1311 -1.1686 1.4773
H -3.1807 4.3945 -1.8004
H 2.0841 -1.9520 4.1394
H 2.3960 -1.0158 1.8823
H -0.5202 2.4050 1.5005
C -1.1374 1.8813 -0.4735
N 0.7781 -2.0734 1.0322
C 1.2935 -2.0660 3.3982
C -0.8187 1.4970 0.9715

Structure: C=CN1C[C@@H](CC)CC[C@H]2[C@@H]1CN2C(C)C